## Computed enthalpies of isomers of C5H11NO2S (gas phase, 298.15 K, ±0.19 kcal/mol)

| isomer | enthalpy above the lowest of these (kcal/mol) |
| --- | --- |
| C[S@@](=O)[C@@H]1N[C@H]1CCO | 0.0 |
| C[S@@](=O)[C@@H]1N[C@@H]1CCO | 3.3 |
| C[S@@](=O)[C@H]1N[C@@H]1CCO | 2.0 |
| C[S@@](=O)[C@H]1N[C@H]1CCO | 2.6 |